Deprotonation enthalpies (computed, isolated molecules, 298.15 K, ±2 kJ/mol):

O=C(NCS)OCCl

| ion formed | atom | deprotonation enthalpy (kJ/mol) |
| --- | --- | --- |
| O=C(NC[S-])OCCl | S | 1425.4 |
| O=C([N-]CS)OCCl | N | 1436.7 |

O=C(NCS)OCO

| ion formed | atom | deprotonation enthalpy (kJ/mol) |
| --- | --- | --- |
| O=C(NC[S-])OCO | S | 1425.5 |
| O=C([N-]CS)OCO | N | 1444.7 |

O=C(NCS)OCS

| ion formed | atom | deprotonation enthalpy (kJ/mol) |
| --- | --- | --- |
| O=C(NCS)OC[S-] | S | 1419.0 |
| O=C(NC[S-])OCS | S | 1427.4 |
| O=C([N-]CS)OCS | N | 1447.1 |

O=CCNC(=O)OCO

| ion formed | atom | deprotonation enthalpy (kJ/mol) |
| --- | --- | --- |
| O=CC[N-]C(=O)OCO | N | 1445.2 |
| O=C[CH-]NC(=O)OCO | C | 1454.1 |

O=CCNC(=O)OCS

| ion formed | atom | deprotonation enthalpy (kJ/mol) |
| --- | --- | --- |
| O=CCNC(=O)OC[S-] | S | 1444.1 |
| O=CC[N-]C(=O)OCS | N | 1447.0 |
| O=C[CH-]NC(=O)OCS | C | 1456.4 |

O=CCOC(=O)NCF

| ion formed | atom | deprotonation enthalpy (kJ/mol) |
| --- | --- | --- |
| O=C[CH-]OC(=O)NCF | C | 1433.5 |
| O=CCOC(=O)[N-]CF | N | 1439.9 |

O=CCOC(=O)NCO

| ion formed | atom | deprotonation enthalpy (kJ/mol) |
| --- | --- | --- |
| O=C[CH-]OC(=O)NCO | C | 1444.1 |
| O=CCOC(=O)[N-]CO | N | 1451.3 |
| O=CCOC(=O)NC[O-] | O | 1498.4 |

O=CCOC(=O)NCS

| ion formed | atom | deprotonation enthalpy (kJ/mol) |
| --- | --- | --- |
| O=CCOC(=O)NC[S-] | S | 1419.2 |
| O=CCOC(=O)[N-]CS | N | 1436.0 |
| O=C[CH-]OC(=O)NCS | C | 1470.3 |

C#CCCOC(=O)O

| ion formed | atom | deprotonation enthalpy (kJ/mol) |
| --- | --- | --- |
| C#CCCOC(=O)[O-] | O | 1401.5 |
| [C-]#CCCOC(=O)O | C | 1565.7 |

C=CCCOC(=O)O

| ion formed | atom | deprotonation enthalpy (kJ/mol) |
| --- | --- | --- |
| C=CCCOC(=O)[O-] | O | 1411.8 |

CC#CCOC(=O)O

| ion formed | atom | deprotonation enthalpy (kJ/mol) |
| --- | --- | --- |
| CC#CCOC(=O)[O-] | O | 1410.1 |

CC(=O)CCOC(=O)O

| ion formed | atom | deprotonation enthalpy (kJ/mol) |
| --- | --- | --- |
| CC(=O)CCOC(=O)[O-] | O | 1389.8 |
| [CH2-]C(=O)CCOC(=O)O | C | 1507.2 |